Distorted molecules: calculated positions (Å) and forces (kcal/mol/Å, ±0.2); atoms in the order of the SMILES, hydrogens last

**C=C[C@H](OC/C=C/[S@@](C)=O)[S@@](C)=O**

Energy above the relaxed shape: 12.8 kcal/mol

Positions:
C1 -0.536 2.378 0.924
C2 0.623 1.808 0.595
C3 0.895 0.347 0.716
O4 -0.209 -0.354 1.193
C5 -0.317 -1.683 0.684
C6 -0.917 -1.727 -0.684
C7 -1.389 -0.669 -1.335
S8 -2.123 -0.897 -2.934
C9 -0.968 0.117 -3.949
O10 -1.876 -2.300 -3.337
S11 2.381 0.085 1.803
C12 1.595 0.569 3.340
O13 2.573 -1.386 1.874
H14 -1.356 1.786 1.302
H15 -0.675 3.443 0.819
H16 1.446 2.405 0.222
H17 1.242 -0.059 -0.242
H18 -0.955 -2.218 1.386
H19 0.661 -2.167 0.697
H20 -0.965 -2.695 -1.177
H21 -1.411 0.334 -0.928
H22 -0.963 1.134 -3.434
H23 -1.224 0.108 -4.870
H24 0.053 -0.325 -3.694
H25 1.380 1.635 3.319
H26 2.313 0.341 4.124
H27 0.688 -0.017 3.463

Forces:
C1 0.2 0.4 0.0
C2 -0.3 -0.9 0.2
C3 0.5 0.7 -0.7
O4 -0.4 -0.6 0.0
C5 -0.8 0.8 0.4
C6 0.1 -1.3 -1.2
C7 5.6 5.2 -6.1
S8 -2.1 1.6 -16.0
C9 70.9 11.2 205.2
O10 -0.6 -2.7 2.0
S11 -0.3 0.4 0.3
C12 1.0 0.3 0.1
O13 0.0 -0.3 0.0
H14 -0.1 -0.1 0.0
H15 -0.1 -0.1 0.0
H16 0.4 0.3 -0.1
H17 -0.1 0.0 0.2
H18 -0.1 -0.2 0.4
H19 -0.4 0.0 -0.3
H20 0.6 0.4 -0.1
H21 -0.2 0.1 0.4
H22 -4.1 -23.6 -24.6
H23 -39.6 -1.1 -140.5
H24 -29.5 9.9 -19.4
H25 -0.1 -0.2 0.0
H26 -0.3 0.1 -0.4
H27 -0.4 -0.3 0.1

Bond to hydrogen, length, relaxed length, force on H away from its neighbour:
C1–H14 1.080 1.080 0.1
C1–H15 1.079 1.079 -0.1
C2–H16 1.083 1.083 0.5
C3–H17 1.097 1.097 -0.2
C5–H18 1.089 1.089 0.4
C5–H19 1.091 1.091 -0.4
C6–H20 1.087 1.087 -0.3
C7–H21 1.083 1.083 0.2
C9–H22 1.140 1.088 -32.2
C9–H23 0.956 1.087 146.0
C9–H24 1.141 1.088 -34.6
C12–H25 1.088 1.088 -0.2
C12–H26 1.087 1.087 -0.5
C12–H27 1.087 1.087 0.5

**C=CCC/C([SiH3])=N\O**

Energy above the relaxed shape: 22.4 kcal/mol

Positions:
C1 -0.296 -1.935 -2.642
C2 -0.881 -0.905 -1.931
C3 -0.622 -0.629 -0.512
C4 0.145 0.674 -0.195
C5 0.297 0.976 1.206
Si6 1.883 0.582 2.117
N7 -0.684 1.323 2.030
O8 -1.879 1.561 1.252
H9 -0.458 -2.009 -3.814
H10 0.358 -2.651 -2.175
H11 -1.486 -0.257 -2.483
H12 -1.510 -0.662 0.016
H13 0.038 -1.518 -0.109
H14 1.062 0.732 -0.732
H15 -0.500 1.497 -0.659
H16 3.042 1.470 1.526
H17 1.694 0.660 3.480
H18 2.281 -0.801 1.707
H19 -2.396 1.866 2.018

Forces:
C1 -31.0 41.5 -33.9
C2 49.5 -55.8 -36.4
C3 78.0 -49.3 19.4
C4 -59.3 33.7 -60.1
C5 -23.2 -1.7 78.6
Si6 33.3 3.0 -68.4
N7 34.3 -5.7 -60.1
O8 2.3 1.9 40.2
H9 5.5 0.7 63.4
H10 2.9 -2.6 1.3
H11 -22.0 24.7 -14.2
H12 -41.0 3.8 29.0
H13 -28.3 34.6 -13.9
H14 20.4 -6.3 -6.8
H15 17.8 -17.7 12.7
H16 -25.1 -14.5 17.0
H17 -3.4 6.3 47.6
H18 -3.3 5.1 4.1
H19 -7.5 -1.8 -19.8

Bond to hydrogen, length, relaxed length, force on H away from its neighbour:
C1–H9 1.185 1.079 -63.5
C1–H10 1.076 1.083 4.1
C2–H11 1.044 1.085 35.6
C3–H12 1.034 1.092 49.9
C3–H13 1.178 1.091 -46.7
C4–H14 1.064 1.092 20.7
C4–H15 1.144 1.091 -27.9
Si6–H16 1.575 1.476 -33.0
Si6–H17 1.378 1.470 47.9
Si6–H18 1.496 1.478 -6.7
O8–H19 0.973 0.960 -12.2